**Proton affinities (computed, gas phase, 298.15 K, machine-learned potential, ±0.5 kcal/mol)**

**O=[N+]([O-])c1ncccc1-c1ccccc1**

| ion formed | atom | proton affinity (kcal/mol) |
| --- | --- | --- |
| O=[N+]([O-])c1[nH+]cccc1-c1ccccc1 | N | 212.3 |

**O=[N+]([O-])c1ncccc1CO**

| ion formed | atom | proton affinity (kcal/mol) |
| --- | --- | --- |
| O=[N+]([O-])c1[nH+]cccc1CO | N | 212.0 |

**OCCc1cccnc1O**

| ion formed | atom | proton affinity (kcal/mol) |
| --- | --- | --- |
| OCCc1ccc[nH+]c1O | N | 232.3 |
| Oc1ncccc1CC[OH2+] | O | 203.7 |

**OCCc1ncccc1Oc1ccccc1**

| ion formed | atom | proton affinity (kcal/mol) |
| --- | --- | --- |
| OCCc1[nH+]cccc1Oc1ccccc1 | N | 235.5 |

**OCc1ccccn1 (2-hydroxymethylpyridine)**

| ion formed | atom | proton affinity (kcal/mol) |
| --- | --- | --- |
| OCc1cccc[nH+]1 | N | 227.5 |

**OCc1cccnc1 (3-hydroxymethylpyridine)**

| ion formed | atom | proton affinity (kcal/mol) |
| --- | --- | --- |
| OCc1ccc[nH+]c1 | N | 226.7 |
| [OH2+]Cc1cccnc1 | O | 185.8 |